**Calculated enthalpies of homolysis (gas phase, 298.15 K, machine-learned potential, ±0.5 kcal/mol)**

C#CC1CCN(N(C)C)C(=O)C1:

bond: radicals formed, enthalpy of homolysis (kcal/mol)
N-N: C#CC1CC[N]C(=O)C1 + C[N]C, 68.8
C-N: C#CC1CCN([N]C)C(=O)C1 + [CH3], 70.0
C-H: C#C[C]1CCN(N(C)C)C(=O)C1 + [H], 87.3
C-H: C#CC1C[CH]N(N(C)C)C(=O)C1 + [H], 91.3
C-H: C#CC1[CH]C(=O)N(N(C)C)CC1 + [H], 95.4
C-H: C#CC1CCN(N([CH2])C)C(=O)C1 + [H], 95.5
C-H: C#CC1[CH]CN(N(C)C)C(=O)C1 + [H], 100.5
C-C: [C]#C + CN(C)N1CC[CH]CC1=O, 123.7
C-H: [C]#CC1CCN(N(C)C)C(=O)C1 + [H], 133.1

CC(=O)CNCC(C)(C)C:

C-H: CC(=O)[CH]NCC(C)(C)C + [H], 74.0
C-C: C[C]=O + [CH2]NCC(C)(C)C, 76.2
C-N: [CH2]C(C)=O + CC(C)(C)C[NH], 76.5
C-C: [CH2]NCC(C)=O + C[C](C)C, 79.0
C-N: CC(=O)C[NH] + [CH2]C(C)(C)C, 83.3
C-C: [CH3] + CC(C)(C)CNC[C]=O, 83.9
C-C: C[C](C)CNCC(C)=O + [CH3], 87.2
C-H: CC(=O)CN[CH]C(C)(C)C + [H], 92.0
N-H: CC(=O)C[N]CC(C)(C)C + [H], 94.2
C-H: [CH2]C(=O)CNCC(C)(C)C + [H], 96.4
C-H: [CH2]C(C)(C)CNCC(C)=O + [H], 102.6

CC(=O)N1CCC(C=O)C1:

C-C: CC(=O)N1C[CH]CC1 + [CH]=O, 82.3
C-C: [CH3] + O=[C]N1CCC(C=O)C1, 88.4
C-H: CC(=O)N1CC[C](C=O)C1 + [H], 89.3
C-H: CC(=O)N1CCC([C]=O)C1 + [H], 90.1
C-N: C[C]=O + O=CC1CC[N]C1, 90.5
C-H: CC(=O)N1[CH]C(C=O)CC1 + [H], 91.0
C-H: CC(=O)N1[CH]CC(C=O)C1 + [H], 91.5
C-H: CC(=O)N1C[CH]C(C=O)C1 + [H], 99.1
C-H: [CH2]C(=O)N1CCC(C=O)C1 + [H], 99.3

CS(=O)(=O)N1CC(S)CC1=O:

C-S: CS(=O)(=O)N1C[CH]CC1=O + [SH], 72.1
N-S: C[S](=O)=O + O=C1CC(S)C[N]1, 77.2
C-S: [CH3] + O=C1CC(S)CN1[S](=O)=O, 78.7
S-H: CS(=O)(=O)N1CC([S])CC1=O + [H], 88.0
C-H: CS(=O)(=O)N1C[C](S)CC1=O + [H], 92.7
C-H: CS(=O)(=O)N1[CH]C(S)CC1=O + [H], 93.9
C-H: CS(=O)(=O)N1CC(S)[CH]C1=O + [H], 94.8
C-H: [CH2]S(=O)(=O)N1CC(S)CC1=O + [H], 104.8